## Effects of one substituent, computed (gas phase, 298.15 K, machine-learned potential, ±3 kJ/mol)

### Bond dissociation enthalpy

substituent: molecule | product | bond dissociation enthalpy (kJ/mol)
- methoxy: COCCCOC | CO[CH]CCOC + [H] | 400
- acetoxy: COCCCOC(C)=O | CO[CH]CCOC(C)=O + [H] | 399
- cyclopropyl: COCCCC1CC1 | CO[CH]CCC1CC1 + [H] | 399
- allyl: C=CCCCCOC | C=CCCC[CH]OC + [H] | 398
- cyano: COCCCC#N | CO[CH]CCC#N + [H] | 399

### Exchange of chlorine for hydroxyl with O

- propynyl: CC#CCC(Cl)c1ccc(C#N)cc1 | CC#CCC(O)c1ccc(C#N)cc1 + Cl | 12
- 4-chlorophenyl: N#Cc1ccc(C(Cl)Cc2ccc(Cl)cc2)cc1 | N#Cc1ccc(C(O)Cc2ccc(Cl)cc2)cc1 + Cl | 16
- H: CC(Cl)c1ccc(C#N)cc1 | CC(O)c1ccc(C#N)cc1 + Cl | 16
- mercapto: N#Cc1ccc(C(Cl)CS)cc1 | N#Cc1ccc(C(O)CS)cc1 + Cl | 12
- bromo: N#Cc1ccc(C(Cl)CBr)cc1 | N#Cc1ccc(C(O)CBr)cc1 + Cl | 10

### Hydrolysis of the C(=O)-N bond with O

substituent: molecule | product | reaction enthalpy (kJ/mol)
- ethynyl: C#CCC(=O)Nc1cccc(OC(C)=O)c1 | C#CCC(=O)O + CC(=O)Oc1cccc(N)c1 | 22
- nitro: CC(=O)Oc1cccc(NC(=O)C[N+](=O)[O-])c1 | CC(=O)Oc1cccc(N)c1 + O=C(O)C[N+](=O)[O-] | 22
- vinyl: C=CCC(=O)Nc1cccc(OC(C)=O)c1 | C=CCC(=O)O + CC(=O)Oc1cccc(N)c1 | 12
- aminomethyl: CC(=O)Oc1cccc(NC(=O)CCN)c1 | CC(=O)Oc1cccc(N)c1 + NCCC(=O)O | 14
- hydroxy: CC(=O)Oc1cccc(NC(=O)CO)c1 | CC(=O)Oc1cccc(N)c1 + O=C(O)CO | 10